Isomers, computed (isolated molecules, 298.15 K, machine-learned potential, ±0.018 eV):

**C7H16S2Si**

{"isomer": "C[Si](C)(C)C1SCCCS1", "relative_enthalpy_ev": 0.000}
{"isomer": "C=CCSSC[Si](C)(C)C", "relative_enthalpy_ev": 0.551}

**C7H10S**

{"isomer": "CCCc1cccs1", "relative_enthalpy_ev": 0.000}
{"isomer": "C#CC/C=C/CSC", "relative_enthalpy_ev": 2.314}
{"isomer": "C#CCSCCC=C", "relative_enthalpy_ev": 2.454}
{"isomer": "C#CCSCC1CC1", "relative_enthalpy_ev": 2.675}